Geometry (computed, gas phase, Å, at the energy minimum):

28
C11H8F3N3O2S
C 0.41 1.16 -0.01
F 1.17 -1.66 1.19
H 0.89 -0.39 -1.25
S -3.02 -2.84 0.17
C -0.80 0.55 0.46
N -2.93 0.90 1.59
N -1.42 2.61 1.61
C -1.21 -0.79 0.22
C 0.67 2.45 0.42
H -4.29 -0.62 1.55
C -1.70 1.35 1.21
C -2.46 -1.23 0.56
H 1.58 2.94 0.11
H -0.04 4.11 1.58
F 1.32 -3.04 -0.46
N 1.23 0.49 -0.90
H 2.39 -0.61 -2.94
H 3.53 -0.99 -1.65
F -0.17 -3.32 1.07
H 3.92 0.29 -2.80
H -4.30 -2.58 0.45
O -0.36 -1.69 -0.44
C -3.29 -0.30 1.26
C 3.12 -0.18 -2.25
O 3.06 1.87 -1.01
C -0.26 3.10 1.24
C 0.48 -2.42 0.35
C 2.49 0.85 -1.34

Structure: CC(=O)Nc1ccnc2ncc(S)c(OC(F)(F)F)c12

28
C12H14OS
C -0.79 -1.62 -1.81
H -3.69 -1.74 0.12
H 1.10 -1.48 -0.09
C 1.90 0.09 1.08
H 3.09 3.82 1.73
H 1.82 3.62 2.96
C -3.14 -1.96 -0.78
H -0.36 2.44 -0.97
C -1.65 -2.12 -0.67
S -1.41 0.84 -2.80
H 3.52 3.38 3.39
O 2.73 1.86 2.34
C 0.28 1.79 -0.39
H -2.48 -3.78 -1.89
H -3.51 -1.50 -1.68
H 2.54 -0.56 1.67
H -1.28 -1.85 -2.76
C -2.51 -3.33 -0.91
H -2.65 -4.03 -0.10
H 0.18 -2.12 -1.81
C 1.08 -0.42 0.09
C 1.08 2.31 0.61
H 1.06 3.37 0.80
C 0.25 0.42 -0.67
C 1.90 1.46 1.35
C -0.61 -0.12 -1.74
H -1.23 -2.02 0.32
C 2.78 3.25 2.61

Structure: COc1ccc(C(=S)CC2CC2)cc1

26
C11H13NO
H -0.41 2.75 -2.23
C -0.25 0.06 -0.40
H 1.89 0.25 -0.38
H -0.62 -1.41 5.46
H 1.43 1.46 -4.14
H -2.09 -1.05 2.23
H -0.33 1.37 -4.33
C 0.50 1.21 -3.64
C 0.28 -1.27 3.66
C 0.22 1.86 -2.27
H 1.15 2.05 -1.73
H -0.08 -0.98 -3.48
N -0.81 -1.23 4.49
H 1.37 -0.49 -2.58
C -1.21 -0.74 1.67
O 1.36 -1.67 4.04
H -2.34 -0.27 -0.09
C 1.02 -0.02 0.19
C 0.05 -0.81 2.26
H 2.14 -0.53 1.96
C 1.17 -0.46 1.50
C -1.36 -0.31 0.36
C 0.40 -0.16 -2.95
H -1.47 0.51 -2.08
H -1.58 -0.62 4.28
C -0.41 0.52 -1.81

Structure: NC(=O)c1ccc(C2CCC2)cc1

23
C12H10S
C -2.58 -0.42 1.92
C 2.05 -0.05 0.16
C -0.57 1.93 -0.47
C 2.37 -2.32 -0.59
C 0.56 1.53 -1.08
C -1.42 1.19 0.44
C -2.55 1.71 1.03
H -0.92 2.93 -0.68
H -4.12 1.01 2.43
H 2.82 -3.29 -0.46
H -2.89 2.72 0.85
S -1.17 -0.44 0.94
H 3.28 -1.48 1.17
H 1.32 -2.86 -2.38
H 0.29 -0.63 -2.67
C -3.22 0.79 1.88
H 2.24 0.74 0.88
C 1.20 0.20 -0.92
H 1.05 2.23 -1.75
H -2.85 -1.30 2.48
C 1.53 -2.07 -1.67
C 0.95 -0.82 -1.83
C 2.63 -1.30 0.32

Structure: C(=C/c1cccs1)/c1ccccc1

23
C12H10S
C -0.01 -0.78 -2.14
C -0.01 -3.52 -1.69
H -0.01 1.51 -0.59
H -0.01 -4.59 -1.51
H -0.02 0.29 -2.33
H 0.00 -0.89 1.31
C 0.02 3.71 2.87
C -0.00 -0.38 0.35
H 0.02 3.77 0.65
H -0.02 -1.27 -4.22
C -0.00 0.96 0.35
S 0.00 1.17 3.13
C -0.01 -2.64 -0.62
C -0.02 -3.03 -2.99
C -0.02 -1.66 -3.21
C 0.02 2.74 3.82
C -0.01 -1.26 -0.82
C 0.01 1.80 1.53
H -0.02 -3.72 -3.83
H -0.00 -3.02 0.39
C 0.02 3.18 1.55
H 0.03 4.77 3.09
H 0.02 2.86 4.89

Structure: C(=C\c1cccs1)/c1ccccc1

17
C5H8BrNO2
C -0.29 -0.85 0.78
C 0.70 0.25 0.32
Br -1.75 -2.94 -0.29
H 1.53 -0.04 -1.67
C 0.34 1.56 0.96
H -0.36 -1.30 -2.47
H -1.28 -0.41 0.97
H -1.49 -0.33 -1.49
C 0.58 0.26 -1.22
H 0.04 -1.39 1.65
O 0.60 1.54 2.28
H 0.31 1.24 -1.59
C -0.50 -0.78 -1.52
H 1.70 -0.01 0.64
O -0.15 2.52 0.41
H 0.32 2.40 2.63
N -0.31 -1.72 -0.40

Structure: O=C(O)[C@@H]1CCN(Br)C1